Electron affinities of radicals, calculated (isolated molecules, 298.15 K, ±2 kJ/mol):

radical: anion; electron affinity (kJ/mol)
- COC(=O)[C]1CC(F)CCC1=O: COC(=O)[C-]1CC(F)CCC1=O; 261.7
- COC(=O)C1CC(F)C[CH]C1=O: COC(=O)C1CC(F)C[CH-]C1=O; 206.8
- CN(C)[CH]C(=O)Nc1cccc(F)c1: CN(C)[CH-]C(=O)Nc1cccc(F)c1; 167.0
- CN(C)CC(=O)[N]c1cccc(F)c1: CN(C)CC(=O)[N-]c1cccc(F)c1; 288.1
- O=C([CH]Cl)CB(O)O: O=C([CH-]Cl)CB(O)O; 245.4
- O=C([CH]B(O)O)CCl: O=C([CH-]B(O)O)CCl; 281.7
- [O]B(O)CC(=O)CCl: O=C(CCl)CB([O-])O; 347.9
- [O]CC(O)CC(F)(F)F: [O-]CC(O)CC(F)(F)F; 268.0
- [O]C(CO)CC(F)(F)F: [O-]C(CO)CC(F)(F)F; 282.3
- O=S(=O)([CH]Br)NCF: O=S(=O)([CH-]Br)NCF; 248.3
- O=S(=O)(CBr)[N]CF: O=S(=O)(CBr)[N-]CF; 376.3
- [CH2]C(=O)Oc1ccnc(C(C)=O)n1: [CH2-]C(=O)Oc1ccnc(C(C)=O)n1; 271.0
- [CH2]C(=O)c1nccc(OC(C)=O)n1: [CH2-]C(=O)c1nccc(OC(C)=O)n1; 223.4
- C=CCC(C)[CH]C=O: C=CCC(C)[CH-]C=O; 183.0
- O=C[C]1CCC(Br)C(F)C1: O=C[C-]1CCC(Br)C(F)C1; 206.0
- [O]c1cccc(CC2CO2)c1: [O-]c1cccc(CC2CO2)c1; 232.2
- [CH2]C(=O)OC=Cc1cccc(C#CC)c1: [CH2-]C(=O)OC=Cc1cccc(C#CC)c1; 233.2